A distorted molecule, computed positions (Å), displacements from the relaxed shape (Å), forces (eV/Å, ±0.009) and work on the way back, half of force times distance (eV). Atoms in the order of the SMILES, hydrogens last

## C=CC[C@@H](CN)CC(=O)OC

C1: at (0.319, -3.109, 0.379); moved by (-0.064, 0.005, 0.025); force (5.786, -2.579, -1.047); work (0.205)
C2: at (1.705, -2.666, 0.273); moved by (0.101, -0.082, -0.009); force (-11.389, 6.593, 1.699); work (0.853)
C3: at (2.010, -1.096, 0.385); moved by (0.047, 0.041, -0.075); force (-1.218, -4.785, 3.541); work (0.260)
C4: at (0.909, -0.203, 0.539); moved by (0.117, -0.034, -0.018); force (-4.983, -0.137, -0.687); work (0.283)
C5: at (1.256, 1.165, 0.890); moved by (-0.017, -0.007, -0.208); force (0.899, 0.928, 8.660); work (0.912)
N6: at (0.178, 2.148, 1.230); moved by (-0.020, -0.013, 0.159); force (4.367, -0.145, -5.239); work (0.459)
C7: at (0.214, -0.034, -0.776); moved by (0.105, -0.043, 0.020); force (-1.980, 3.459, -1.946); work (0.198)
C8: at (-1.212, 0.553, -0.623); moved by (0.101, 0.073, 0.053); force (-5.252, -2.800, 1.051); work (0.340)
O9: at (-2.076, 0.145, 0.293); moved by (-0.019, -0.072, 0.056); force (4.398, 2.712, -4.266); work (0.259)
O10: at (-1.728, 1.157, -1.878); moved by (-0.036, -0.028, -0.127); force (3.043, -1.283, 3.980); work (0.290)
C11: at (-3.014, 1.682, -1.751); moved by (0.030, 0.034, -0.042); force (-1.172, -4.675, 2.693); work (0.154)
H12: at (0.205, -4.248, 0.246); moved by (-0.035, -0.071, 0.023); force (0.003, 1.891, 0.323); work (0.063)
H13: at (-0.588, -2.583, 0.523); moved by (-0.089, -0.064, -0.023); force (-0.260, 0.955, 0.199); work (0.021)
H14: at (2.486, -3.133, 0.054); moved by (0.046, 0.114, -0.031); force (5.970, -4.844, -1.636); work (0.113)
H15: at (2.588, -0.734, -0.317); moved by (-0.025, 0.100, 0.051); force (3.186, 1.220, -4.090); work (0.083)
H16: at (2.589, -1.040, 1.270); moved by (0.008, 0.009, -0.090); force (0.906, 0.127, 1.193); work (0.049)
H17: at (0.085, -0.622, 1.225); moved by (0.031, -0.054, -0.033); force (1.390, 0.694, -0.585); work (-0.012)
H18: at (1.603, 0.941, 2.201); moved by (-0.094, -0.073, 0.105); force (0.246, 0.253, -3.243); work (0.191)
H19: at (2.213, 1.517, 0.512); moved by (0.134, -0.025, 0.052); force (-0.597, 0.576, -0.608); work (0.063)
H20: at (-0.579, 1.823, 1.663); moved by (-0.011, -0.040, 0.002); force (-3.186, -1.301, 2.280); work (-0.046)
H21: at (0.536, 3.055, 1.357); moved by (0.013, 0.005, -0.067); force (-0.152, 0.739, 0.515); work (0.016)
H22: at (0.672, 0.796, -1.439); moved by (0.010, 0.089, -0.015); force (-0.029, -1.566, 0.844); work (0.076)
H23: at (0.020, -0.890, -1.378); moved by (-0.052, 0.058, -0.056); force (0.207, -0.901, -0.389); work (0.021)
H24: at (-3.180, 2.324, -0.954); moved by (0.004, 0.004, -0.088); force (0.246, 1.259, 1.648); work (0.070)
H25: at (-3.103, 2.147, -2.606); moved by (0.099, -0.024, 0.038); force (-1.250, 2.401, -4.381); work (0.174)
H26: at (-3.759, 0.824, -1.599); moved by (-0.027, 0.013, 0.015); force (0.826, 1.210, -0.510); work (0.007)

Sum of the work: 5.101 eV. Energy above the relaxed shape: 5.407 eV